Geometry, calculated (gas phase, Å, at the energy minimum):

O/C(=C\c1ccc(Cl)cc1)CCF, C10H10ClFO:

23
O/C(=C\c1ccc(Cl)cc1)CCF C10H10ClFO
H 0.7215 -2.6745 0.8588
H 0.2934 0.5323 -1.9461
C 0.7708 -1.3783 -2.7667
Cl 1.3806 -3.8021 -3.7962
C 0.4652 -0.9513 -0.3971
C -1.7554 2.5802 2.1396
H 0.7915 -1.0263 -3.7874
C -0.1278 1.2042 0.7994
C 0.7332 -2.3060 -0.1587
C 0.1784 -0.1029 0.7575
H 1.2200 -4.2298 -0.9913
C 0.4915 -0.5032 -1.7255
C 1.0304 -2.7143 -2.4945
H -1.9462 3.0251 3.1135
C -0.3902 1.9294 2.0846
H -2.5494 1.8805 1.8854
H 0.3638 2.7071 2.2335
H 0.2237 -0.5975 1.7185
O -0.1921 1.9608 -0.3326
H -0.3108 1.2286 2.9145
C 1.0147 -3.1885 -1.1906
H -0.5976 2.8066 -0.1182
F -1.8090 3.6198 1.1997

Rotational constants (GHz): 2.579, 0.235, 0.220

O/C(=C\c1ccc(Cl)cc1)CF, C9H8ClFO:

20
O/C(=C\c1ccc(Cl)cc1)CF C9H8ClFO
H 2.9255 -1.5139 0.6983
C -0.4985 0.2062 -0.1362
C -2.8127 0.6617 -0.7384
Cl -4.8036 -1.1452 -0.4843
C -3.1583 -0.6241 -0.3469
H 1.0031 1.7418 -0.3803
H -0.1418 -1.7685 0.6417
C 1.9899 0.0873 0.3171
H -1.2179 2.0657 -0.9348
C 0.8702 0.7126 -0.0729
C 3.2996 0.7938 0.4098
H 3.5749 0.9787 1.4487
H 3.2889 1.7244 -0.1499
C -0.8797 -1.0843 0.2565
F 4.2945 -0.0332 -0.1181
C -1.4901 1.0641 -0.6287
H -3.5678 1.3310 -1.1228
C -2.2009 -1.4976 0.1506
H -2.4895 -2.4940 0.4511
O 2.0144 -1.2065 0.7394

Rotational constants (GHz): 3.236, 0.287, 0.267